Computed reaction thermochemistry (gas phase, 298.15 K, ±0.03 eV):

reaction	type	reaction enthalpy (eV)	Gibbs energy of reaction (eV)
C#CC(CCC#N)=NO + O ⇌ C#CC(CCC(N)=O)=NO	addition of water to the C≡N bond	-0.766	-0.242
C#CC(CCC#N)=NO + C ⇌ C#CC + N#CCCC=NO	exchange of groups with methane	0.162	0.114